Interaction energies (computed, isolated molecules, molecules kept rigid in the shapes that they have in contact, zero with the same shapes far apart, ±0.1 kcal/mol)

N#C/C=C/N and c1ccncc1 (pyridine), H···N:

distance (Å): energy (kcal/mol)
- 1.62: -4.4
- 1.82: -8.0
- 2.02: -8.8
- 2.22: -8.3
- 2.42: -7.4
- 2.72: -5.9
- 3.02: -4.5
- 3.52: -3.0
- 4.02: -2.0
- 5.02: -1.0
- 6.02: -0.6
- 8.02: -0.3

CC#N (acetonitrile) and CBr (bromomethane), C···Br:

- 3.22: -2.2
- 3.42: -3.7
- 3.62: -4.1
- 3.82: -3.9
- 4.02: -3.4
- 4.32: -2.7
- 4.62: -2.1
- 5.12: -1.4
- 5.62: -1.0
- 6.62: -0.5
- 7.62: -0.3
- 9.62: -0.1

Oc1ccccc1 (phenol) and ClCl (chlorine), C···Cl:

- 2.63: -1.1
- 2.83: -2.8
- 3.03: -3.2
- 3.23: -3.0
- 3.43: -2.6
- 3.73: -2.0
- 4.03: -1.4
- 4.53: -0.9
- 5.03: -0.5
- 6.03: -0.2
- 7.03: -0.1
- 9.03: 0.0

C=CC/C=N/O and C=O (formaldehyde), H···O:

- 1.49: -1.2
- 1.69: -6.2
- 1.89: -7.3
- 2.09: -6.8
- 2.29: -5.7
- 2.59: -4.2
- 2.89: -3.0
- 3.39: -1.7
- 3.89: -1.0
- 4.89: -0.4
- 5.89: -0.2
- 7.89: -0.1